Computed positions (Å), relaxed molecules. Atoms in the order of the SMILES, hydrogens last

COP(=O)(OC)O[C@@H](C)Cc1ccccc1

C8 [C@@H]: H23, C9, C10 clockwise seen from O7

atom,x (Å),y (Å),z (Å)
C1,0.467,-0.618,2.248
O2,-0.614,0.176,1.732
P3,-0.292,1.626,1.186
O4,0.752,2.331,1.911
O5,-1.733,2.267,1.187
C6,-2.319,2.582,2.457
O7,0.007,1.488,-0.346
C8,-0.876,0.775,-1.243
C9,-1.731,1.776,-1.988
C10,0.010,-0.035,-2.177
C11,0.833,-1.075,-1.469
C12,0.270,-2.301,-1.111
C13,1.022,-3.263,-0.446
C14,2.353,-3.011,-0.130
C15,2.922,-1.791,-0.478
C16,2.165,-0.829,-1.140
H17,0.009,-1.451,2.773
H18,1.081,-0.992,1.431
H19,1.071,-0.023,2.928
H20,-3.248,3.100,2.247
H21,-2.520,1.668,3.012
H22,-1.651,3.225,3.026
H23,-1.497,0.101,-0.650
H24,-1.098,2.447,-2.566
H25,-2.402,1.255,-2.671
H26,-2.323,2.363,-1.291
H27,0.661,0.660,-2.710
H28,-0.636,-0.513,-2.916
H29,-0.763,-2.507,-1.363
H30,0.572,-4.210,-0.183
H31,2.942,-3.760,0.378
H32,3.955,-1.586,-0.234
H33,2.608,0.123,-1.399

O=C(O)C[C@@H](Br)C(F)(F)F

C5 [C@@H]: H14, Br6, C7 clockwise seen from C4

atom,x (Å),y (Å),z (Å)
O1,2.186,-0.500,0.868
C2,1.381,-1.119,0.226
O3,1.620,-2.337,-0.287
C4,-0.024,-0.663,-0.070
C5,-0.126,0.847,-0.015
Br6,0.734,1.637,-1.558
C7,-1.569,1.306,0.052
F8,-1.676,2.628,0.087
F9,-2.293,0.858,-0.974
F10,-2.128,0.827,1.174
H11,2.518,-2.576,-0.024
H12,-0.351,-1.050,-1.031
H13,-0.664,-1.099,0.700
H14,0.394,1.240,0.854

C#C[C@@H](C=O)/C=C/CCl

C3 [C@@H]: H11, C4, C6 clockwise seen from C2
C6=C7 E: C3 and C8 on opposite sides

atom,x (Å),y (Å),z (Å)
C1,-2.580,-1.339,0.036
C2,-1.534,-1.062,-0.494
C3,-0.300,-0.674,-1.168
C4,-0.601,0.408,-2.206
O5,-0.086,0.431,-3.293
C6,0.750,-0.109,-0.241
C7,0.566,0.158,1.051
C8,1.636,0.730,1.909
Cl9,1.132,2.331,2.545
H10,-3.498,-1.602,0.501
H11,0.117,-1.523,-1.713
H12,-1.300,1.192,-1.869
H13,1.700,0.110,-0.715
H14,-0.388,-0.049,1.520
H15,1.829,0.113,2.781
H16,2.558,0.884,1.357

CS[C@@H](CO)CC1CCC1

C3 [C@@H]: H14, C4, C6 clockwise seen from S2

atom,x (Å),y (Å),z (Å)
C1,2.666,1.376,1.656
S2,1.535,1.610,0.273
C3,0.076,0.713,0.888
C4,-0.618,1.510,1.986
O5,-1.050,2.778,1.544
C6,-0.851,0.429,-0.291
C7,-0.314,-0.620,-1.240
C8,-0.158,-2.070,-0.724
C9,-0.622,-2.561,-2.113
C10,-1.243,-1.166,-2.346
H11,3.602,1.855,1.381
H12,2.292,1.837,2.567
H13,2.846,0.315,1.823
H14,0.429,-0.233,1.309
H15,-1.512,0.972,2.304
H16,0.040,1.603,2.855
H17,-0.284,3.196,1.130
H18,-1.062,1.359,-0.823
H19,-1.808,0.082,0.115
H20,0.628,-0.287,-1.679
H21,-0.905,-2.287,0.041
H22,0.820,-2.389,-0.369
H23,-1.282,-3.424,-2.154
H24,0.227,-2.730,-2.773
H25,-1.169,-0.728,-3.339
H26,-2.284,-1.140,-2.021